Computed effects of one substituent (gas phase, 298.15 K, ±2 kJ/mol)

Bond dissociation enthalpy

substituent: molecule | product | bond dissociation enthalpy (kJ/mol)
mercapto: FC(F)COCOCS | [CH2]C(F)F + [O]COCS | 354
vinyl: C=CCOCOCC(F)F | C=CCOC[O] + [CH2]C(F)F | 356
methoxymethyl: COCCOCOCC(F)F | COCCOC[O] + [CH2]C(F)F | 357
H: COCOCC(F)F | COC[O] + [CH2]C(F)F | 357
fluoromethyl: FCCOCOCC(F)F | [O]COCCF + [CH2]C(F)F | 357

hydroxy: NC(CO)CC1CC1 | N[CH]CC1CC1 + [CH2]O | 342
ethyl: CCCC(N)CC1CC1 | [CH2]CC + N[CH]CC1CC1 | 344
benzyl: NC(CCc1ccccc1)CC1CC1 | N[CH]CC1CC1 + [CH2]Cc1ccccc1 | 349
bromo: NC(CBr)CC1CC1 | N[CH]CC1CC1 + [CH2]Br | 351
hydroxymethyl: NC(CCO)CC1CC1 | N[CH]CC1CC1 + [CH2]CO | 357

Oxime formation with NO

substituent: molecule | product | reaction enthalpy (kJ/mol)
acetoxy: CC(=O)Oc1cccc(C(=O)CC(=O)O)c1 | CC(=O)Oc1cccc(C(CC(=O)O)=NO)c1 + O | -46
phenyl: O=C(O)CC(=O)c1cccc(-c2ccccc2)c1 | O=C(O)CC(=NO)c1cccc(-c2ccccc2)c1 + O | -45
carbamoyl: NC(=O)c1cccc(C(=O)CC(=O)O)c1 | NC(=O)c1cccc(C(CC(=O)O)=NO)c1 + O | -45
hydroxy: O=C(O)CC(=O)c1cccc(O)c1 | O=C(O)CC(=NO)c1cccc(O)c1 + O | -43
tert-butyl: CC(C)(C)c1cccc(C(=O)CC(=O)O)c1 | CC(C)(C)c1cccc(C(CC(=O)O)=NO)c1 + O | -42